## Conformers (computed, gas phase, atoms numbered as in the SMILES, hydrogens last, machine-learned potential, ±0.4 kJ/mol)

### CC(=O)NC#CN(NC#N)c1c(F)cc(N(C)CCl)cc1C#CN

conformer  shape                                                                                                                              energy above the lowest (kJ/mol)
1          C1-C2-N4-C5 1°; C6-N7-N8-C9 41°; C6-N7-C11-C12 110°; C14-C15-N16-C17 3°; C15-N16-C18-Cl19 75°; hydrogen bond N24-H···N10 2.23 Å    0.00
2          C1-C2-N4-C5 180°; C6-N7-N8-C9 70°; C6-N7-C11-C12 -131°; C14-C15-N16-C17 2°; C15-N16-C18-Cl19 75°; hydrogen bond N24-H···O3 1.95 Å  8.33
3          C1-C2-N4-C5 180°; C6-N7-N8-C9 54°; C6-N7-C11-C12 129°; C14-C15-N16-C17 6°; C15-N16-C18-Cl19 75°; hydrogen bond N24-H···O3 1.96 Å   9.94
4          C1-C2-N4-C5 0°; C6-N7-N8-C9 97°; C6-N7-C11-C12 -43°; C14-C15-N16-C17 159°; C15-N16-C18-Cl19 75°                                    13.48
5          C1-C2-N4-C5 -1°; C6-N7-N8-C9 99°; C6-N7-C11-C12 -44°; C14-C15-N16-C17 159°; C15-N16-C18-Cl19 74°                                   18.63

### CC(=O)NC#COC(=O)[C@@H]1[C@@H](Cl)CC[C@@]1(O)/C(=C/F)OC(F)(F)F

conformer  shape                                                                                                                                  energy above the lowest (kJ/mol)
1          C1-C2-N4-C5 1°; C6-O7-C8-O9 2°; O7-C8-C10-C11 -123°; C14-C15-O16-H35 -150°; C14-C15-C17-C18 -7°; hydrogen bond O16-H···O9 2.01 Å       0.00
2          C1-C2-N4-C5 1°; C6-O7-C8-O9 3°; O7-C8-C10-C11 -172°; C14-C15-O16-H35 50°; C14-C15-C17-C18 -136°                                        4.46
3          C1-C2-N4-C5 -175°; C6-O7-C8-O9 166°; O7-C8-C10-C11 -132°; C14-C15-O16-H35 -156°; C14-C15-C17-C18 -2°; hydrogen bond O16-H···O9 2.23 Å  8.36
4          C1-C2-N4-C5 1°; C6-O7-C8-O9 4°; O7-C8-C10-C11 -155°; C14-C15-O16-H35 179°; C14-C15-C17-C18 -9°                                         10.58
5          C1-C2-N4-C5 0°; C6-O7-C8-O9 -2°; O7-C8-C10-C11 26°; C14-C15-O16-H35 74°; C14-C15-C17-C18 116°                                          12.96